**Bonds broken and formed, computed (gas phase, 298.15 K, bond dissociation enthalpies in kcal/mol, ±0.5 kcal/mol)**

OCC(Br)c1ccncc1 + Br → Brc1ccncc1 + OCCBr: ΔH 8.0 kcal/mol
  broken: C-C in OCC(Br)c1ccncc1 102.2, Br-H in Br 87.2
  formed: C-Br in Brc1ccncc1 81.0, C-H in OCCBr 100.4

CCOc1ncncn1 + Cl → CC(Cl)Oc1ncncn1 + [H][H]: ΔH 13.6 kcal/mol
  broken: C-H in CCOc1ncncn1 97.9, Cl-H in Cl 103.0
  formed: C-Cl in CC(Cl)Oc1ncncn1 83.2, H-H in [H][H] 104.1

NC(=O)CNC(=O)CCl + Br → NC(=O)CNC(=O)C(Cl)Br + [H][H]: ΔH 19.1 kcal/mol
  broken: C-H in NC(=O)CNC(=O)CCl 93.1, Br-H in Br 87.2
  formed: C-Br in NC(=O)CNC(=O)C(Cl)Br 57.1, H-H in [H][H] 104.1

N#CCNC(=O)OCC=O + O → O=CO + COC(=O)NCC#N: ΔH -9.1 kcal/mol
  broken: C-C in N#CCNC(=O)OCC=O 81.3, O-H in O 118.6
  formed: C-O in O=CO 109.2, C-H in COC(=O)NCC#N 99.8

CCNS(=O)(=O)c1cccc(C(N)=O)c1 + CCl → CC + NC(=O)c1cccc(S(=O)(=O)NCCl)c1: ΔH -0.8 kcal/mol
  broken: C-C in CCNS(=O)(=O)c1cccc(C(N)=O)c1 85.9, C-Cl in CCl 83.6
  formed: C-C in CC 90.0, C-Cl in NC(=O)c1cccc(S(=O)(=O)NCCl)c1 80.3

CSCCOC=O + [H][H] → O=CO + CCSC: ΔH -17.1 kcal/mol
  broken: O-C in CSCCOC=O 91.2, H-H in [H][H] 104.1
  formed: O-H in O=CO 112.0, C-H in CCSC 100.4

CC(=O)Oc1ccc(Br)nc1 + CCl → Cc1ccc(Br)nc1 + CC(=O)OCl: ΔH 31.3 kcal/mol
  broken: C-O in CC(=O)Oc1ccc(Br)nc1 99.6, C-Cl in CCl 83.6
  formed: C-C in Cc1ccc(Br)nc1 104.9, O-Cl in CC(=O)OCl 47.0